**Computed proton affinities (gas phase, 298.15 K, from a machine-learned potential, ±0.02 eV)**

CC(=O)NC1CCC(S)CC1

| ion formed | atom | proton affinity (eV) |
| --- | --- | --- |
| CC(=[OH+])NC1CCC(S)CC1 | O | 9.353 |
| CC(=O)NC1CCC([SH2+])CC1 | S | 8.512 |

CC(=O)NC1CCC([N+](=O)[O-])CC1

| ion formed | atom | proton affinity (eV) |
| --- | --- | --- |
| CC(=[OH+])NC1CCC([N+](=O)[O-])CC1 | O | 9.348 |

CC(=O)NC1CCC(c2ccccc2)CC1

| ion formed | atom | proton affinity (eV) |
| --- | --- | --- |
| CC(=[OH+])NC1CCC(c2ccccc2)CC1 | O | 9.461 |

CC(=O)OC1CCC(C#N)CC1

| ion formed | atom | proton affinity (eV) |
| --- | --- | --- |
| CC(=[OH+])OC1CCC(C#N)CC1 | O | 8.602 |
| CC(=O)OC1CCC(C#[NH+])CC1 | N | 8.364 |
| CC(=O)[OH+]C1CCC(C#N)CC1 | O | 7.873 |